# Reaction enthalpies from bond strengths (calculated, isolated molecules, 298.15 K, bond dissociation enthalpies in kJ/mol, ±2 kJ/mol)

NC(=O)CC(=O)CC=O + hydrogen fluoride, F -> NC(=O)CC(=O)F + acetaldehyde, CC=O
Broken: C-C in NC(=O)CC(=O)CC=O 318.8, F-H in hydrogen fluoride, F 570.3
Formed: C-F in NC(=O)CC(=O)F 507.6, C-H in acetaldehyde, CC=O 398.6
ΔH = 889.1 - 906.2 = -17.1 kJ/mol

CC(=O)CC(F)Cl + water, O -> methanol, CO + O=CCC(F)Cl
Broken: C-C in CC(=O)CC(F)Cl 359.5, O-H in water, O 496.4
Formed: C-O in methanol, CO 384.1, C-H in O=CCC(F)Cl 375.6
ΔH = 855.9 - 759.7 = 96.2 kJ/mol